Reaction enthalpies from bond strengths, computed (gas phase, 298.15 K, bond dissociation enthalpies in kJ/mol, ±2 kJ/mol)

N#CCCCCCCN + S (hydrogen sulfide) -> N#CCCCS + CCCN: ΔH 14.7 kJ/mol
  broken: C-C in N#CCCCCCCN 372.9, S-H in S (hydrogen sulfide) 380.5
  formed: C-S in N#CCCCS 314.5, C-H in CCCN 424.2

NC(=O)CCCCCS + OO (hydrogen peroxide) -> NC(=O)O + OCCCCCS: ΔH -274.3 kJ/mol
  broken: C-C in NC(=O)CCCCCS 366.2, O-O in OO (hydrogen peroxide) 209.5
  formed: C-O in NC(=O)O 457.1, C-O in OCCCCCS 392.9

NCCCCCCCN + [H][H] (hydrogen) -> CCCCCCCN + N (ammonia): ΔH -81.4 kJ/mol
  broken: C-N in NCCCCCCCN 356.0, H-H in [H][H] (hydrogen) 435.4
  formed: C-H in CCCCCCCN 424.2, N-H in N (ammonia) 448.6

O=CCCCCCC=O + O (water) -> O=CCCCCCO + C=O (formaldehyde): ΔH 85.6 kJ/mol
  broken: C-C in O=CCCCCCC=O 352.2, O-H in O (water) 496.4
  formed: C-O in O=CCCCCCO 394.5, C-H in C=O (formaldehyde) 368.5

O=CCCCCCCl + C (methane) -> CCCCCC=O + CCl (chloromethane): ΔH 21.0 kJ/mol
  broken: C-C in O=CCCCCCCl 372.5, C-H in C (methane) 438.0
  formed: C-C in CCCCCC=O 374.7, C-H in CCl (chloromethane) 414.8